Calculated reaction energies (isolated molecules, 298.15 K, ±3 kJ/mol)

{"reaction": "CN1CCCCC1 + ClCl = CN1CCC(Cl)CC1 + Cl", "type": "chlorination of a saturated carbon", "heat_of_reaction_kj_per_mol": -134, "gibbs_energy_of_reaction_kj_per_mol": -132, "log10_k": 23.2}
{"reaction": "CN1CCCCC1 + ClCl = CN1CCCC(Cl)C1 + Cl", "type": "chlorination of a saturated carbon", "heat_of_reaction_kj_per_mol": -134, "gibbs_energy_of_reaction_kj_per_mol": -132, "log10_k": 23.1}
{"reaction": "CS(=O)C(O)(C#N)C[Si](C)(C)C = CS(=O)C(C#N)=C[Si](C)(C)C + O", "type": "loss of water", "heat_of_reaction_kj_per_mol": 43, "gibbs_energy_of_reaction_kj_per_mol": -8, "log10_k": 1.4}
{"reaction": "CS(=O)C(O)(C#N)C[Si](C)(C)C + C = CC#N + CS(=O)C(O)C[Si](C)(C)C", "type": "exchange of groups with methane", "heat_of_reaction_kj_per_mol": -3, "gibbs_energy_of_reaction_kj_per_mol": -10, "log10_k": 1.8}
{"reaction": "N#CCC=CCOc1ccccc1 + Cl = N#CCC(Cl)CCOc1ccccc1", "type": "addition of hydrogen chloride to the C=C bond", "heat_of_reaction_kj_per_mol": -67, "gibbs_energy_of_reaction_kj_per_mol": -20, "log10_k": 3.5}
{"reaction": "N#CCC=CCOc1ccccc1 + C = C=CCC#N + CCOc1ccccc1", "type": "exchange of groups with methane", "heat_of_reaction_kj_per_mol": 15, "gibbs_energy_of_reaction_kj_per_mol": 5, "log10_k": -0.9}
{"reaction": "CN=C(CB(O)O)B(O)O + ClCl = CN=C(B(O)O)C(Cl)B(O)O + Cl", "type": "chlorination of a saturated carbon", "heat_of_reaction_kj_per_mol": -103, "gibbs_energy_of_reaction_kj_per_mol": -103, "log10_k": 18.0}
{"reaction": "CN=C(CB(O)O)B(O)O + C = CCB(O)O + CN=CB(O)O", "type": "exchange of groups with methane", "heat_of_reaction_kj_per_mol": 43, "gibbs_energy_of_reaction_kj_per_mol": 31, "log10_k": -5.4}
{"reaction": "Oc1ccc2c(Cl)c[nH]c2c1 + O[N+](=O)[O-] = O=[N+]([O-])c1cc(O)cc2[nH]cc(Cl)c12 + O", "type": "nitration of the aromatic ring with nitric acid", "heat_of_reaction_kj_per_mol": -96, "gibbs_energy_of_reaction_kj_per_mol": -91, "log10_k": 16.0}
{"reaction": "Oc1ccc2c(Cl)c[nH]c2c1 + ClCl = Oc1ccc2c(Cl)c(Cl)[nH]c2c1 + Cl", "type": "chlorination of the aromatic ring", "heat_of_reaction_kj_per_mol": -112, "gibbs_energy_of_reaction_kj_per_mol": -111, "log10_k": 19.4}
{"reaction": "C#Cc1cc2ccc(C(F)(F)F)cc2o1 + O[N+](=O)[O-] = C#Cc1oc2cc(C(F)(F)F)ccc2c1[N+](=O)[O-] + O", "type": "nitration of the aromatic ring with nitric acid", "heat_of_reaction_kj_per_mol": -101, "gibbs_energy_of_reaction_kj_per_mol": -95, "log10_k": 16.7}
{"reaction": "C#Cc1cc2ccc(C(F)(F)F)cc2o1 + [H][H] = C=Cc1cc2ccc(C(F)(F)F)cc2o1", "type": "hydrogenation of the C#C bond to C=C", "heat_of_reaction_kj_per_mol": -189, "gibbs_energy_of_reaction_kj_per_mol": -151, "log10_k": 26.5}